**Calculated conformers (isolated molecules, atoms numbered as in the SMILES, hydrogens last, machine-learned potential, ±0.004 eV)**

**CC(=O)O[C@@H]1C[N@]1N**

conformer: shape | ΔE (eV)
1: C1-C2-O4-C5 -178°; C2-O4-C5-C6 142°; C6-N7-N8-H15 89° | 0.000
2: C1-C2-O4-C5 -179°; C2-O4-C5-C6 -97°; C6-N7-N8-H15 98° | 0.119
3: C1-C2-O4-C5 5°; C2-O4-C5-C6 149°; C6-N7-N8-H15 -10° | 0.186
4: C1-C2-O4-C5 5°; C2-O4-C5-C6 154°; C6-N7-N8-H15 -176° | 0.229

**CC(=O)O[C@@H]1C[N@@]1OC(F)(F)F**

1: C1-C2-O4-C5 -178°; C2-O4-C5-C6 161°; C6-N7-O8-C9 -159°; N7-O8-C9-F10 62° | 0.000
2: C1-C2-O4-C5 180°; C2-O4-C5-C6 -97°; C6-N7-O8-C9 -171°; N7-O8-C9-F10 -179° | 0.054
3: C1-C2-O4-C5 180°; C2-O4-C5-C6 -96°; C6-N7-O8-C9 -149°; N7-O8-C9-F10 179° | 0.054
4: C1-C2-O4-C5 180°; C2-O4-C5-C6 -123°; C6-N7-O8-C9 -175°; N7-O8-C9-F10 -178° | 0.061

**CC(=O)O[C@@H]1C[N@@]1S**

1: C1-C2-O4-C5 -177°; C2-O4-C5-C6 151°; C6-N7-S8-H15 166° | 0.000
2: C1-C2-O4-C5 180°; C2-O4-C5-C6 -95°; C6-N7-S8-H15 34° | 0.048
3: C1-C2-O4-C5 179°; C2-O4-C5-C6 -94°; C6-N7-S8-H15 -149° | 0.064
4: C1-C2-O4-C5 -180°; C2-O4-C5-C6 -97°; C6-N7-S8-H15 -137° | 0.065

**CC(=O)O[C@@H]1C[N@@]1[SiH3]**

1: C1-C2-O4-C5 -177°; C2-O4-C5-C6 153° | 0.000
2: C1-C2-O4-C5 180°; C2-O4-C5-C6 -95° | 0.065
3: C1-C2-O4-C5 -1°; C2-O4-C5-C6 147° | 0.257
4: C1-C2-O4-C5 0°; C2-O4-C5-C6 -87° | 0.346

**CC(=O)O[C@@H]1CN1c1ccc(C)cc1**

1: C1-C2-O4-C5 -176°; C2-O4-C5-C6 157°; C6-N7-C8-C9 -53° | 0.000
2: C1-C2-O4-C5 -177°; C2-O4-C5-C6 158°; C6-N7-C8-C9 131° | 0.002
3: C1-C2-O4-C5 180°; C2-O4-C5-C6 -97°; C6-N7-C8-C9 132° | 0.095
4: C1-C2-O4-C5 -175°; C2-O4-C5-C6 166°; C6-N7-C8-C9 -142° | 0.095

**CC(=O)O[C@@H]1CN1c1ccc([N+](=O)[O-])cc1**

1: C1-C2-O4-C5 -177°; C2-O4-C5-C6 157°; C6-N7-C8-C9 -54°; C10-C11-N12-O13 0° | 0.000
2: C1-C2-O4-C5 -179°; C2-O4-C5-C6 156°; C6-N7-C8-C9 -52°; C10-C11-N12-O13 -179° | 0.001
3: C1-C2-O4-C5 -178°; C2-O4-C5-C6 167°; C6-N7-C8-C9 -141°; C10-C11-N12-O13 -1° | 0.096
4: C1-C2-O4-C5 -180°; C2-O4-C5-C6 -94°; C6-N7-C8-C9 132°; C10-C11-N12-O13 1° | 0.113
5: C1-C2-O4-C5 -180°; C2-O4-C5-C6 -93°; C6-N7-C8-C9 -137°; C10-C11-N12-O13 178° | 0.176